Conformers (calculated, gas phase, atoms numbered as in the SMILES, hydrogens last, ±0.4 kJ/mol)

O=C(O)CC(=O)c1nncc2ccncc12:

conformer  shape                                                                   ΔE (kJ/mol)
1          O1-C2-O3-H17 0°; O1-C2-C4-C5 11°; C2-C4-C5-O6 -119°; C4-C5-C7-N8 24°    0.0
2          O1-C2-O3-H17 -1°; O1-C2-C4-C5 160°; C2-C4-C5-O6 122°; C4-C5-C7-N8 -15°  5.3

O=C(O)C[C@@H](C(=O)O)c1cccc2ccccc12:

conformer  shape                                                                                       ΔE (kJ/mol)
1          O1-C2-O3-H19 -1°; O1-C2-C4-C5 18°; C2-C4-C5-C6 66°; C4-C5-C6-O7 6°; C5-C6-O8-H23 179°       0.0
2          O1-C2-O3-H19 -1°; O1-C2-C4-C5 -31°; C2-C4-C5-C6 167°; C4-C5-C6-O7 17°; C5-C6-O8-H23 -177°   4.2
3          O1-C2-O3-H19 -1°; O1-C2-C4-C5 135°; C2-C4-C5-C6 176°; C4-C5-C6-O7 -119°; C5-C6-O8-H23 179°  8.8
4          O1-C2-O3-H19 0°; O1-C2-C4-C5 19°; C2-C4-C5-C6 68°; C4-C5-C6-O7 -180°; C5-C6-O8-H23 -177°    9.0
5          O1-C2-O3-H19 -1°; O1-C2-C4-C5 25°; C2-C4-C5-C6 70°; C4-C5-C6-O7 -8°; C5-C6-O8-H23 -6°       11.8

O=C(O)C[C@@H](/C=C/[C@@]1(C(=O)O)CN1)c1cn[nH]c1:

conformer  shape                                                                                                                        ΔE (kJ/mol)
1          O1-C2-O3-H19 -1°; O1-C2-C4-C5 -25°; C2-C4-C5-C6 169°; C4-C5-C6-C7 -116°; C6-C7-C8-C9 138°; hydrogen bond N13-H···O10 2.29 Å  0.0
2          O1-C2-O3-H19 1°; O1-C2-C4-C5 11°; C2-C4-C5-C6 64°; C4-C5-C6-C7 118°; C6-C7-C8-C9 133°; hydrogen bond O11-H···N13 1.94 Å      4.7
3          O1-C2-O3-H19 0°; O1-C2-C4-C5 3°; C2-C4-C5-C6 -65°; C4-C5-C6-C7 -8°; C6-C7-C8-C9 136°; hydrogen bond N13-H···O10 2.29 Å       6.5
4          O1-C2-O3-H19 0°; O1-C2-C4-C5 40°; C2-C4-C5-C6 66°; C4-C5-C6-C7 13°; C6-C7-C8-C9 -105°; hydrogen bond N13-H···O10 2.29 Å      7.8
5          O1-C2-O3-H19 1°; O1-C2-C4-C5 19°; C2-C4-C5-C6 -63°; C4-C5-C6-C7 121°; C6-C7-C8-C9 100°; hydrogen bond O11-H···O1 2.03 Å      9.7

O=C(O)C[C@@H](/C=C/[C@]1(C(=O)O)CN1)c1cn[nH]c1:

conformer  shape                                                                                                                         ΔE (kJ/mol)
1          O1-C2-O3-H19 0°; O1-C2-C4-C5 -28°; C2-C4-C5-C6 169°; C4-C5-C6-C7 8°; C6-C7-C8-C9 -138°; hydrogen bond N13-H···O10 2.29 Å      0.0
2          O1-C2-O3-H19 -1°; O1-C2-C4-C5 -22°; C2-C4-C5-C6 170°; C4-C5-C6-C7 -117°; C6-C7-C8-C9 -139°; hydrogen bond O11-H···N13 1.95 Å  6.7
3          O1-C2-O3-H19 -1°; O1-C2-C4-C5 123°; C2-C4-C5-C6 178°; C4-C5-C6-C7 114°; C6-C7-C8-C9 117°; hydrogen bond O11-H···N13 1.93 Å    9.4
4          O1-C2-O3-H19 1°; O1-C2-C4-C5 17°; C2-C4-C5-C6 -63°; C4-C5-C6-C7 142°; C6-C7-C8-C9 -145°; hydrogen bond O11-H···N13 1.94 Å     10.8
5          O1-C2-O3-H19 1°; O1-C2-C4-C5 131°; C2-C4-C5-C6 178°; C4-C5-C6-C7 5°; C6-C7-C8-C9 125°; hydrogen bond O11-H···N13 1.93 Å       13.5

O=C(O)C[C@@H](/C=C\[C@@]1(C(=O)O)CN1)c1cn[nH]c1:

conformer  shape                                                                                                                       ΔE (kJ/mol)
1          O1-C2-O3-H19 -9°; O1-C2-C4-C5 64°; C2-C4-C5-C6 62°; C4-C5-C6-C7 -98°; C6-C7-C8-C9 108°                                      0.0
2          O1-C2-O3-H19 0°; O1-C2-C4-C5 -37°; C2-C4-C5-C6 173°; C4-C5-C6-C7 -127°; C6-C7-C8-C9 109°; hydrogen bond N13-H···O10 2.28 Å  4.8
3          O1-C2-O3-H19 1°; O1-C2-C4-C5 10°; C2-C4-C5-C6 -63°; C4-C5-C6-C7 -130°; C6-C7-C8-C9 89°; hydrogen bond O11-H···N13 1.93 Å    6.6
4          O1-C2-O3-H19 1°; O1-C2-C4-C5 10°; C2-C4-C5-C6 62°; C4-C5-C6-C7 88°; C6-C7-C8-C9 101°                                        8.7
5          O1-C2-O3-H19 -1°; O1-C2-C4-C5 120°; C2-C4-C5-C6 167°; C4-C5-C6-C7 90°; C6-C7-C8-C9 98°                                      10.0

O=C(O)C[C@@H](/C=C\[C@]1(C(=O)O)CN1)c1cn[nH]c1:

conformer  shape                                                                                                                        ΔE (kJ/mol)
1          O1-C2-O3-H19 -1°; O1-C2-C4-C5 125°; C2-C4-C5-C6 178°; C4-C5-C6-C7 -103°; C6-C7-C8-C9 -99°; hydrogen bond N13-H···O10 2.30 Å  0.0
2          O1-C2-O3-H19 -1°; O1-C2-C4-C5 -26°; C2-C4-C5-C6 172°; C4-C5-C6-C7 -135°; C6-C7-C8-C9 -78°; hydrogen bond N13-H···O10 2.26 Å  7.1
3          O1-C2-O3-H19 0°; O1-C2-C4-C5 132°; C2-C4-C5-C6 -180°; C4-C5-C6-C7 -113°; C6-C7-C8-C9 75°                                     8.8
4          O1-C2-O3-H19 0°; O1-C2-C4-C5 -25°; C2-C4-C5-C6 169°; C4-C5-C6-C7 8°; C6-C7-C8-C9 80°; hydrogen bond O11-H···N13 1.91 Å       15.4
5          O1-C2-O3-H19 1°; O1-C2-C4-C5 10°; C2-C4-C5-C6 -63°; C4-C5-C6-C7 -121°; C6-C7-C8-C9 102°                                      18.3